## Reaction enthalpies from bond strengths, computed (isolated molecules, 298.15 K, bond dissociation enthalpies in kcal/mol, from a machine-learned potential, ±0.4 kcal/mol)

COOC(C)C + hydrogen sulfide, S → CC(C)S + methyl hydroperoxide, COO
Broken: C-O in COOC(C)C 70.2, S-H in hydrogen sulfide, S 90.9
Formed: C-S in CC(C)S 73.7, O-H in methyl hydroperoxide, COO 85.4
ΔH = 161.1 - 159.1 = 2.0 kcal/mol